# Calculated effects of one substituent (isolated molecules, 298.15 K, ±2 kJ/mol)

## Bond dissociation enthalpy

substituent: molecule; product; bond dissociation enthalpy (kJ/mol)
hydroxymethyl: OCc1cccc(Cl)n1; OCc1[c]ccc(Cl)n1 + [H]; 478.4
ethynyl: C#Cc1cccc(Cl)n1; C#Cc1[c]ccc(Cl)n1 + [H]; 480.9
acetamido: CC(=O)Nc1cccc(Cl)n1; CC(=O)Nc1[c]ccc(Cl)n1 + [H]; 481.3
acetyl: CC(=O)c1cccc(Cl)n1; CC(=O)c1[c]ccc(Cl)n1 + [H]; 485.5
nitro: O=[N+]([O-])c1cccc(Cl)n1; O=[N+]([O-])c1[c]ccc(Cl)n1 + [H]; 486.6

vinyl: C=CCNc1cccc(N(C)C)c1; [CH2]C=C + CN(C)c1cccc([NH])c1; 244.1
methoxycarbonyl: COC(=O)CNc1cccc(N(C)C)c1; [CH2]C(=O)OC + CN(C)c1cccc([NH])c1; 290.0
H: CNc1cccc(N(C)C)c1; [CH3] + CN(C)c1cccc([NH])c1; 300.0
aminomethyl: CN(C)c1cccc(NCCN)c1; CN(C)c1cccc([NH])c1 + [CH2]CN; 313.2
fluoro: CN(C)c1cccc(NCF)c1; CN(C)c1cccc([NH])c1 + [CH2]F; 337.8

## Deprotonation enthalpy

substituent: molecule; product; deprotonation enthalpy (kJ/mol)
formyl: CC(C=O)CC[N+](=O)[O-]; C[C-](C=O)CC[N+](=O)[O-]; 1471.6
carboxy: CC(CC[N+](=O)[O-])C(=O)O; C[C-](CC[N+](=O)[O-])C(=O)O; 1493.4
acetyl: CC(=O)C(C)CC[N+](=O)[O-]; CC(=O)[C-](C)CC[N+](=O)[O-]; 1494.7
methoxycarbonyl: COC(=O)C(C)CC[N+](=O)[O-]; COC(=O)[C-](C)CC[N+](=O)[O-]; 1507.3
cyano: CC(C#N)CC[N+](=O)[O-]; C[C-](C#N)CC[N+](=O)[O-]; 1514.7